Computed isomers (gas phase, 298.15 K, ±1.6 kJ/mol)

C9H7ClN2S

isomer	enthalpy above the lowest of these (kJ/mol)
C#CNC(=S)Nc1ccc(Cl)cc1	168
Sc1cc(-c2ccc(Cl)cc2)[nH]n1	30
Sc1cc(-c2ccc(Cl)cc2)n[nH]1	25
ClCc1ccnc(-c2cccs2)n1	0

C9H7N

isomer	enthalpy above the lowest of these (kJ/mol)
C#Cc1ccnc(C=C)c1	42
N#C[C@@H]1C=CC2=CC=C[C@H]21	0

C16H22FN3O3

isomer	enthalpy above the lowest of these (kJ/mol)
CC[C@@]12[C@H](CCN1C(=O)c1[nH]ccc1C(=O)OC)NCC[C@@H]2F	26
CC[C@@]12[C@@H](F)CCN[C@@H]1CCN2C(=O)c1[nH]ccc1C(=O)OC	11
CC[C@@]12[C@H](F)CCN[C@H]1CCN2C(=O)c1[nH]ccc1C(=O)OC	9
CC[C@@]12[C@H](F)CCN[C@@H]1CCN2C(=O)c1[nH]ccc1C(=O)OC	0

C13H18N4O3

isomer	enthalpy above the lowest of these (kJ/mol)
NC(=O)[C@@H]1CCCC[C@@H]1NC(=O)c1nc2c([nH]1)CCO2	4
NC(=O)[C@@H]1CCCC[C@H]1NC(=O)c1nc2c([nH]1)CCO2	0